Bond lengths and angles (computed, gas phase, atoms numbered as in the SMILES, hydrogens last)

**CC(=O)CNC(=O)Nc1ccccc1**

{"bond": "C1-C2", "length_angstrom": 1.502}
{"bond": "C2=O3", "length_angstrom": 1.212}
{"bond": "C2-C4", "length_angstrom": 1.512}
{"bond": "C4-N5", "length_angstrom": 1.436}
{"bond": "N5-C6", "length_angstrom": 1.374}
{"bond": "C6=O7", "length_angstrom": 1.217}
{"bond": "C6-N8", "length_angstrom": 1.375}
{"bond": "N8-C9", "length_angstrom": 1.403}
{"bond": "C9:C10", "length_angstrom": 1.398}
{"bond": "C10:C11", "length_angstrom": 1.386}
{"bond": "C11:C12", "length_angstrom": 1.391}
{"bond": "C12:C13", "length_angstrom": 1.389}
{"bond": "C13:C14", "length_angstrom": 1.391}
{"bond": "C14:C9", "length_angstrom": 1.395}

{"angle": "C1-C2-O3", "value_degrees": 122.7}
{"angle": "C1-C2-C4", "value_degrees": 116.3}
{"angle": "O3-C2-C4", "value_degrees": 121.0}
{"angle": "C2-C4-N5", "value_degrees": 109.8}
{"angle": "C4-N5-C6", "value_degrees": 118.4}
{"angle": "N5-C6-O7", "value_degrees": 122.2}
{"angle": "N5-C6-N8", "value_degrees": 113.0}
{"angle": "O7-C6-N8", "value_degrees": 124.8}
{"angle": "C6-N8-C9", "value_degrees": 128.0}
{"angle": "N8-C9-C10", "value_degrees": 116.8}
{"angle": "N8-C9-C14", "value_degrees": 123.7}
{"angle": "C10-C9-C14", "value_degrees": 119.5}
{"angle": "C9-C10-C11", "value_degrees": 120.6}
{"angle": "C10-C11-C12", "value_degrees": 120.2}

**CC(=O)NC(=O)NC(F)(F)F**

{"bond": "C1-C2", "length_angstrom": 1.503}
{"bond": "C2=O3", "length_angstrom": 1.217}
{"bond": "C2-N4", "length_angstrom": 1.377}
{"bond": "N4-C5", "length_angstrom": 1.407}
{"bond": "C5=O6", "length_angstrom": 1.205}
{"bond": "C5-N7", "length_angstrom": 1.363}
{"bond": "N7-C8", "length_angstrom": 1.407}
{"bond": "C8-F9", "length_angstrom": 1.329}
{"bond": "C8-F10", "length_angstrom": 1.329}
{"bond": "C8-F11", "length_angstrom": 1.332}

{"angle": "C1-C2-O3", "value_degrees": 122.5}
{"angle": "C1-C2-N4", "value_degrees": 114.4}
{"angle": "O3-C2-N4", "value_degrees": 123.0}
{"angle": "C2-N4-C5", "value_degrees": 129.3}
{"angle": "N4-C5-O6", "value_degrees": 120.2}
{"angle": "N4-C5-N7", "value_degrees": 114.0}
{"angle": "O6-C5-N7", "value_degrees": 125.8}
{"angle": "C5-N7-C8", "value_degrees": 121.7}
{"angle": "N7-C8-F9", "value_degrees": 112.7}
{"angle": "N7-C8-F10", "value_degrees": 112.8}
{"angle": "N7-C8-F11", "value_degrees": 107.6}
{"angle": "F9-C8-F10", "value_degrees": 107.3}
{"angle": "F9-C8-F11", "value_degrees": 108.1}
{"angle": "F10-C8-F11", "value_degrees": 108.1}